**Bond lengths and angles (computed, isolated molecules, atoms numbered as in the SMILES, hydrogens last)**

CC(=O)N[C@H]1CC[C@H](C=O)C[C@H]1CN

bond: length (Å)
C1-C2: 1.509
C2=O3: 1.222
C2-N4: 1.356
N4-C5: 1.458
C5-C6: 1.527
C6-C7: 1.528
C7-C8: 1.525
C8-C9: 1.511
C9=O10: 1.206
C8-C11: 1.532
C11-C12: 1.526
C12-C13: 1.522
C13-N14: 1.459
C12-C5: 1.536

angle: value (degrees)
C1-C2-O3: 121.3
C1-C2-N4: 115.7
O3-C2-N4: 123.0
C2-N4-C5: 123.3
N4-C5-C6: 109.9
N4-C5-C12: 112.3
C6-C5-C12: 110.0
C5-C6-C7: 112.5
C6-C7-C8: 111.8
C7-C8-C9: 112.2
C7-C8-C11: 112.2
C9-C8-C11: 109.7
C8-C9-O10: 125.1
C8-C11-C12: 111.9

CC(=O)N[C@H]1CC[C@H](C=O)C[C@@H]1CN

bond: length (Å)
C1-C2: 1.510
C2=O3: 1.222
C2-N4: 1.357
N4-C5: 1.452
C5-C6: 1.525
C6-C7: 1.523
C7-C8: 1.532
C8-C9: 1.504
C9=O10: 1.207
C8-C11: 1.520
C11-C12: 1.527
C12-C13: 1.528
C13-N14: 1.471
C12-C5: 1.530

angle: value (degrees)
C1-C2-O3: 121.8
C1-C2-N4: 115.4
O3-C2-N4: 122.8
C2-N4-C5: 120.5
N4-C5-C6: 111.6
N4-C5-C12: 110.4
C6-C5-C12: 110.7
C5-C6-C7: 110.4
C6-C7-C8: 110.5
C7-C8-C9: 109.9
C7-C8-C11: 111.6
C9-C8-C11: 112.3
C8-C9-O10: 124.8
C8-C11-C12: 111.8

CC(=O)N[C@H]1CC[C@@H](C=O)C[C@@H]1CN

bond: length (Å)
C1-C2: 1.510
C2=O3: 1.222
C2-N4: 1.356
N4-C5: 1.451
C5-C6: 1.526
C6-C7: 1.523
C7-C8: 1.532
C8-C9: 1.509
C9=O10: 1.207
C8-C11: 1.524
C11-C12: 1.529
C12-C13: 1.527
C13-N14: 1.470
C12-C5: 1.529

angle: value (degrees)
C1-C2-O3: 121.8
C1-C2-N4: 115.4
O3-C2-N4: 122.8
C2-N4-C5: 120.6
N4-C5-C6: 111.6
N4-C5-C12: 110.5
C6-C5-C12: 110.2
C5-C6-C7: 110.3
C6-C7-C8: 111.3
C7-C8-C9: 109.9
C7-C8-C11: 112.1
C9-C8-C11: 112.3
C8-C9-O10: 125.3
C8-C11-C12: 112.5

CC(=O)N[C@H]1CC[C@H](CN)[C@@H](C2CC2)C1

bond: length (Å)
C1-C2: 1.510
C2=O3: 1.220
C2-N4: 1.357
N4-C5: 1.452
C5-C6: 1.523
C6-C7: 1.522
C7-C8: 1.529
C8-C9: 1.526
C9-N10: 1.465
C8-C11: 1.535
C11-C12: 1.508
C12-C13: 1.503
C13-C14: 1.504
C11-C15: 1.530
C15-C5: 1.519
C14-C12: 1.502

angle: value (degrees)
C1-C2-O3: 122.0
C1-C2-N4: 115.8
O3-C2-N4: 122.2
C2-N4-C5: 122.0
N4-C5-C6: 112.0
N4-C5-C15: 109.7
C6-C5-C15: 110.6
C5-C6-C7: 109.9
C6-C7-C8: 112.0
C7-C8-C9: 111.0
C7-C8-C11: 110.5
C9-C8-C11: 113.2
C8-C9-N10: 111.7
C8-C11-C12: 112.8

CC(=O)N[C@H]1CC[C@@H](CN)[C@H](C2CC2)C1

bond: length (Å)
C1-C2: 1.510
C2=O3: 1.220
C2-N4: 1.357
N4-C5: 1.456
C5-C6: 1.522
C6-C7: 1.526
C7-C8: 1.529
C8-C9: 1.523
C9-N10: 1.463
C8-C11: 1.535
C11-C12: 1.509
C12-C13: 1.501
C13-C14: 1.504
C11-C15: 1.528
C15-C5: 1.527
C14-C12: 1.502

angle: value (degrees)
C1-C2-O3: 121.8
C1-C2-N4: 115.8
O3-C2-N4: 122.3
C2-N4-C5: 121.8
N4-C5-C6: 109.7
N4-C5-C15: 111.4
C6-C5-C15: 110.4
C5-C6-C7: 112.3
C6-C7-C8: 112.2
C7-C8-C9: 111.0
C7-C8-C11: 110.2
C9-C8-C11: 112.0
C8-C9-N10: 111.4
C8-C11-C12: 112.8

CC(=O)N[C@H]1CC[C@@H](CN)[C@@H](C2CC2)C1

bond: length (Å)
C1-C2: 1.510
C2=O3: 1.220
C2-N4: 1.357
N4-C5: 1.452
C5-C6: 1.520
C6-C7: 1.526
C7-C8: 1.531
C8-C9: 1.528
C9-N10: 1.464
C8-C11: 1.538
C11-C12: 1.508
C12-C13: 1.501
C13-C14: 1.506
C11-C15: 1.529
C15-C5: 1.525
C14-C12: 1.502

angle: value (degrees)
C1-C2-O3: 121.9
C1-C2-N4: 115.8
O3-C2-N4: 122.3
C2-N4-C5: 122.1
N4-C5-C6: 110.0
N4-C5-C15: 111.8
C6-C5-C15: 111.0
C5-C6-C7: 110.8
C6-C7-C8: 112.5
C7-C8-C9: 112.3
C7-C8-C11: 109.6
C9-C8-C11: 113.0
C8-C9-N10: 110.4
C8-C11-C12: 113.8